Enthalpies of homolysis of CC(=O)OC(C)S(C)(=O)=O (computed, gas phase, 298.15 K, from a machine-learned potential, ±0.02 eV)

{"bond": "C-C", "radicals_formed": "[CH3] + CC(O[C]=O)S(C)(=O)=O", "enthalpy_of_homolysis_ev": 4.163}
{"bond": "C-O", "radicals_formed": "C[C]=O + CC([O])S(C)(=O)=O", "enthalpy_of_homolysis_ev": 4.361}
{"bond": "C-O", "radicals_formed": "CC([O])=O + C[CH]S(C)(=O)=O", "enthalpy_of_homolysis_ev": 3.783}
{"bond": "C-C", "radicals_formed": "CC(=O)O[CH]S(C)(=O)=O + [CH3]", "enthalpy_of_homolysis_ev": 4.021}
{"bond": "C-S", "radicals_formed": "C[CH]OC(C)=O + C[S](=O)=O", "enthalpy_of_homolysis_ev": 2.931}
{"bond": "C-S", "radicals_formed": "CC(=O)OC(C)[S](=O)=O + [CH3]", "enthalpy_of_homolysis_ev": 3.085}
{"bond": "C-H", "radicals_formed": "[CH2]C(=O)OC(C)S(C)(=O)=O + [H]", "enthalpy_of_homolysis_ev": 4.274}
{"bond": "C-H", "radicals_formed": "C[C](OC(C)=O)S(C)(=O)=O + [H]", "enthalpy_of_homolysis_ev": 4.254}
{"bond": "C-H", "radicals_formed": "[CH2]C(OC(C)=O)S(C)(=O)=O + [H]", "enthalpy_of_homolysis_ev": 4.442}
{"bond": "C-H", "radicals_formed": "[CH2]S(=O)(=O)C(C)OC(C)=O + [H]", "enthalpy_of_homolysis_ev": 4.524}